## Isomers, computed (gas phase, 298.15 K)

### C7H12Cl2FNOS (±0.01 eV)

{"isomer": "CS[C@@H]1O[C@@H](N(C)C)[C@@](F)(Cl)[C@H]1Cl", "enthalpy_above_the_lowest_of_these_ev": 0.000}
{"isomer": "CS[C@@H]1O[C@@H](N(C)C)[C@](F)(Cl)[C@@H]1Cl", "enthalpy_above_the_lowest_of_these_ev": 0.018}
{"isomer": "CS[C@@H]1O[C@H](N(C)C)[C@@](F)(Cl)[C@@H]1Cl", "enthalpy_above_the_lowest_of_these_ev": 0.034}
{"isomer": "CS[C@@H]1O[C@H](N(C)C)[C@](F)(Cl)[C@@H]1Cl", "enthalpy_above_the_lowest_of_these_ev": 0.042}

### C14H25N3O4S (±0.04 eV)

{"isomer": "CCO[C@@]1(S(=O)(=O)c2cn[nH]c2)CC[C@@H](OC)[C@H](N(C)C)C1", "enthalpy_above_the_lowest_of_these_ev": 0.000}
{"isomer": "C[C@@H]1CCC[C@@H]2OC[C@](/C=N/O)(S(=O)(=O)[C@H]3C[C@@H](NN)C3)[C@@H]12", "enthalpy_above_the_lowest_of_these_ev": 1.683}
{"isomer": "CC(C)[C@@]1(NN)CC[C@]1(C#C[C@H]1CCCO1)OCS(N)(=O)=O", "enthalpy_above_the_lowest_of_these_ev": 2.095}

### C9H6N2S (±0.02 eV)

{"isomer": "N#Cc1cccc2cc(S)[nH]c12", "enthalpy_above_the_lowest_of_these_ev": 0.000}
{"isomer": "N#Cc1cc2cccc(S)c2[nH]1", "enthalpy_above_the_lowest_of_these_ev": 0.063}
{"isomer": "N#Cc1ccc(CN=C=S)cc1", "enthalpy_above_the_lowest_of_these_ev": 0.638}

### C8H14N4O (±0.01 eV)

{"isomer": "[N-]=[N+]=NC(=O)[C@@H]1CCC[C@H](CN)C1", "enthalpy_above_the_lowest_of_these_ev": 0.000}
{"isomer": "[N-]=[N+]=NC(=O)[C@@H]1CCC[C@@H](CN)C1", "enthalpy_above_the_lowest_of_these_ev": 0.066}

### C9H10O4 (±0.02 eV)

{"isomer": "CC(=O)O[C@@H](O)/C=C/c1ccco1", "enthalpy_above_the_lowest_of_these_ev": 0.000}
{"isomer": "COC(=O)[C@@H](O)/C=C/c1ccco1", "enthalpy_above_the_lowest_of_these_ev": 0.442}
{"isomer": "O=C(O)C/C=C\\OCc1ccco1", "enthalpy_above_the_lowest_of_these_ev": 0.520}
{"isomer": "COC(=O)CO/C=C/c1ccco1", "enthalpy_above_the_lowest_of_these_ev": 0.878}

### C8H7NS (±0.02 eV)

{"isomer": "Nc1ccc2ccsc2c1", "enthalpy_above_the_lowest_of_these_ev": 0.000}
{"isomer": "N#CCSc1ccccc1", "enthalpy_above_the_lowest_of_these_ev": 0.755}
{"isomer": "C#Cc1csc(C2CC2)n1", "enthalpy_above_the_lowest_of_these_ev": 2.885}
{"isomer": "C#Cc1nc(C2CC2)cs1", "enthalpy_above_the_lowest_of_these_ev": 3.026}

### C18H31NO4S (±0.015 eV)

{"isomer": "O=C[C@@]1(NS(=O)(=O)C2CCCCCC2)COCC[C@@H]2CCCC[C@H]21", "enthalpy_above_the_lowest_of_these_ev": 0.000}
{"isomer": "O=C[C@@]1(NS(=O)(=O)C2CCCCCC2)COCC[C@@H]2CCCC[C@@H]21", "enthalpy_above_the_lowest_of_these_ev": 0.088}
{"isomer": "O=C[C@@]1(NS(=O)(=O)C2CCCCCC2)COCC[C@H]2CCCC[C@@H]21", "enthalpy_above_the_lowest_of_these_ev": 0.136}
{"isomer": "O=C[C@@]1(NS(=O)(=O)C2CCCCCC2)COCC[C@H]2CCCC[C@H]21", "enthalpy_above_the_lowest_of_these_ev": 0.252}

### C9H10FNO (±0.02 eV)

{"isomer": "CC(=O)Nc1cccc(CF)c1", "enthalpy_above_the_lowest_of_these_ev": 0.000}
{"isomer": "O=C(CF)NCc1ccccc1", "enthalpy_above_the_lowest_of_these_ev": 0.126}
{"isomer": "Nc1ccc(CC(=O)CF)cc1", "enthalpy_above_the_lowest_of_these_ev": 0.530}
{"isomer": "CC(=O)[C@@H](F)Cc1ccncc1", "enthalpy_above_the_lowest_of_these_ev": 0.577}
{"isomer": "NC[C@@H]1O[C@H]1c1ccc(F)cc1", "enthalpy_above_the_lowest_of_these_ev": 1.617}
{"isomer": "FC/C=C/OCc1ccncc1", "enthalpy_above_the_lowest_of_these_ev": 1.741}